**Heats of reaction, calculated (isolated molecules, 298.15 K, ±0.5 kcal/mol)**

reaction,type,heat of reaction (kcal/mol),ΔG (kcal/mol),log10 K
CP(C)(=O)CCC(O)Cl + Cl (hydrogen chloride) = CP(C)(=O)CCCO + ClCl (chlorine),reverse of the chlorination of a saturated carbon,35.3,34.6,-25.4
C=CCP(C)(C)=O + O (water) = CP(C)(=O)CCCO,reverse of the loss of water,-12.7,-0.2,0.1
CCP(C)(C)=O + CCl (chloromethane) = CP(C)(=O)CCCl + C (methane),reverse of the exchange of groups with methane,-3.8,-2.1,1.6
CP(C)(=O)CCO + Cl (hydrogen chloride) = CP(C)(=O)CCCl + O (water),reverse of the exchange of chlorine for hydroxyl,-2.2,-3.1,2.3
CP(=O)(CCl)CCF + Cl (hydrogen chloride) = CP(C)(=O)CCF + ClCl (chlorine),reverse of the chlorination of a saturated carbon,25.0,24.3,-17.8
CCP(C)(C)=O + CF (fluoromethane) = CP(C)(=O)CCF + C (methane),reverse of the exchange of groups with methane,-5.9,-4.4,3.2
CP(=O)(CCl)CCN + Cl (hydrogen chloride) = CP(C)(=O)CCN + ClCl (chlorine),reverse of the chlorination of a saturated carbon,25.1,24.6,-18.0
CCP(C)(C)=O + CN (methylamine) = CP(C)(=O)CCN + C (methane),reverse of the exchange of groups with methane,-6.0,-3.5,2.5
CP(C)(=O)CC=O + [H][H] (hydrogen) = CP(C)(=O)CCO,reverse of the loss of hydrogen from the alcohol,-20.3,-10.7,7.8
CCP(C)(C)=O + CO (methanol) = CP(C)(=O)CCO + C (methane),reverse of the exchange of groups with methane,-9.1,-6.2,4.6
CP(=O)(CF)CCl + Cl (hydrogen chloride) = CP(C)(=O)CF + ClCl (chlorine),reverse of the chlorination of a saturated carbon,22.2,21.8,-16.0
CP(C)(=O)C(F)Cl + Cl (hydrogen chloride) = CP(C)(=O)CF + ClCl (chlorine),reverse of the chlorination of a saturated carbon,28.0,27.4,-20.1